**Geometry and vibrations, computed (gas phase, Å, at the energy minimum)**

**CC(=O)O[C@H]1CCC=C1B(O)O, C7H11BO4**

23
CC(=O)O[C@H]1CCC=C1B(O)O C7H11BO4
O 3.442 -1.171 -0.444
H 0.447 2.577 -2.322
C 1.170 -0.117 -0.731
O -0.610 -0.184 0.895
H 3.984 -1.699 0.146
H 2.481 0.935 -2.053
H -1.674 -1.417 3.058
C -0.811 1.171 -1.184
C -1.907 -0.379 1.221
H -3.136 -0.422 2.949
H -0.791 -1.003 -0.977
H 0.017 1.127 -3.208
B 2.183 -1.010 0.050
O 1.850 -1.617 1.225
H -0.832 1.942 -0.413
H -1.537 0.331 3.202
O -2.785 -0.478 0.406
H -1.808 1.078 -1.603
C 1.478 0.775 -1.683
C 0.277 1.506 -2.216
C -0.325 -0.123 -0.528
H 0.967 -1.352 1.501
C -2.081 -0.469 2.708

Harmonic vibrations (cm^-1): 53, 54, 77, 78, 99, 136, 164, 205, 272, 316, 352, 377, 466, 536, 555, 588, 601, 614, 674, 686, 698, 834, 846, 896, 912, 946, 965, 999, 1022, 1033, 1068, 1071, 1076, 1086, 1143, 1190, 1237, 1267, 1275, 1304, 1337, 1347, 1381, 1396, 1412, 1448, 1482, 1488, 1490, 1504, 1668, 1806, 3035, 3054, 3062, 3063, 3089, 3139, 3144, 3181, 3198, 3809, 3859
Zero-point energy: 5.031 eV
Entropy at 298.15 K (vibrations below 60 cm^-1 counted as 60): 465.0 J/(mol K)
Rotational constants (GHz): 1.272, 0.705, 0.478

**CC(=O)O[C@H]1CCC=C1C(=O)O, C8H10O4**

22
CC(=O)O[C@H]1CCC=C1C(=O)O C8H10O4
C 1.148 1.198 -1.694
O -2.326 1.112 1.221
C 0.432 -2.363 -0.645
O -0.456 -2.901 -0.032
H -0.517 2.181 -0.608
C -0.309 1.300 -1.209
H 1.354 -3.962 -0.885
C -0.570 0.013 -0.423
C -1.292 0.728 1.705
C -0.929 0.794 3.158
H -0.712 -0.208 3.523
C 1.425 -0.275 -1.628
H -1.750 1.229 3.716
H 1.841 1.732 -1.041
H 2.297 -0.746 -2.058
H 1.285 1.600 -2.698
O 1.493 -3.040 -1.135
H -0.030 1.394 3.283
H -1.587 -0.355 -0.522
C 0.477 -0.926 -0.945
O -0.293 0.178 0.987
H -0.980 1.319 -2.067

Harmonic vibrations (cm^-1): 43, 52, 61, 76, 107, 145, 172, 216, 276, 332, 374, 451, 504, 539, 606, 611, 642, 683, 715, 769, 816, 875, 896, 923, 952, 978, 1001, 1036, 1059, 1072, 1074, 1105, 1188, 1198, 1250, 1275, 1282, 1315, 1338, 1364, 1385, 1411, 1438, 1478, 1481, 1488, 1496, 1678, 1797, 1799, 3043, 3066, 3074, 3094, 3129, 3139, 3142, 3182, 3217, 3778
Zero-point energy: 4.754 eV
Entropy at 298.15 K (vibrations below 60 cm^-1 counted as 60): 458.6 J/(mol K)
Rotational constants (GHz): 1.351, 0.689, 0.523

**CC(=O)O[C@H]1CCC=C1C(F)(F)F, C8H9F3O2**

22
CC(=O)O[C@H]1CCC=C1C(F)(F)F C8H9F3O2
F -1.597 -0.472 2.818
H -2.178 -2.361 -0.436
C -1.502 -0.603 -1.735
H -1.842 1.441 -1.108
H -2.432 -0.517 -2.296
H -0.601 1.293 0.879
H 3.434 0.362 -0.801
O 1.327 2.443 0.093
O 0.991 0.220 0.136
C 1.767 1.322 0.106
C -0.430 0.477 0.181
C -1.093 -0.815 0.565
F -1.746 -2.489 2.069
H 3.820 1.854 0.091
H 3.452 0.338 0.955
C -1.003 0.755 -1.212
C 3.219 0.952 0.088
H -0.777 -1.088 -2.392
H -0.264 1.231 -1.851
F 0.186 -1.586 2.374
C -1.669 -1.409 -0.479
C -1.062 -1.347 1.954

Harmonic vibrations (cm^-1): 28, 47, 54, 73, 104, 137, 165, 196, 267, 307, 319, 391, 420, 472, 526, 585, 610, 642, 679, 717, 735, 811, 869, 889, 921, 953, 973, 995, 1037, 1055, 1072, 1074, 1100, 1177, 1191, 1203, 1230, 1276, 1286, 1301, 1339, 1356, 1383, 1408, 1421, 1480, 1481, 1487, 1498, 1715, 1797, 3049, 3067, 3076, 3100, 3118, 3139, 3142, 3183, 3219
Zero-point energy: 4.485 eV
Entropy at 298.15 K (vibrations below 60 cm^-1 counted as 60): 471.9 J/(mol K)
Rotational constants (GHz): 1.144, 0.578, 0.458

**CC(=O)O[C@H]1CCC=C1CC(=O)O, C9H12O4**

25
CC(=O)O[C@H]1CCC=C1CC(=O)O C9H12O4
C 2.375 -0.855 1.013
H 2.685 0.177 -0.923
H -1.952 -0.025 0.950
C -1.441 -0.987 1.022
O 0.497 1.225 -0.488
H 2.812 0.020 1.501
C 1.016 -1.149 1.577
C -0.631 1.778 -0.922
H 0.298 3.620 -1.442
C -0.567 3.273 -0.882
H -1.479 3.685 -1.298
C -2.091 -1.973 0.061
H 3.073 -1.680 1.152
H 0.861 -1.557 2.567
O -2.370 -1.500 -1.162
H -1.576 -1.383 2.025
H -0.446 3.598 0.149
O -1.599 1.149 -1.300
C 0.024 -0.829 0.741
C 2.070 -0.597 -0.470
C 0.590 -0.235 -0.526
H 0.100 -0.565 -1.439
O -2.325 -3.113 0.357
H 2.212 -1.518 -1.034
H -2.135 -0.557 -1.226

Harmonic vibrations (cm^-1): 32, 55, 79, 100, 105, 130, 151, 212, 226, 266, 316, 362, 427, 459, 553, 584, 614, 645, 664, 700, 782, 818, 827, 851, 890, 911, 916, 952, 957, 979, 1012, 1046, 1060, 1076, 1090, 1147, 1184, 1192, 1256, 1282, 1301, 1314, 1328, 1331, 1346, 1372, 1390, 1407, 1422, 1479, 1479, 1481, 1488, 1502, 1695, 1757, 1834, 3044, 3057, 3068, 3073, 3095, 3114, 3132, 3136, 3144, 3185, 3195, 3573
Zero-point energy: 5.558 eV
Entropy at 298.15 K (vibrations below 60 cm^-1 counted as 60): 470.9 J/(mol K)
Rotational constants (GHz): 0.936, 0.726, 0.469

**CC(=O)O[C@H]1CCC=C1Cl, C7H9ClO2**

19
CC(=O)O[C@H]1CCC=C1Cl C7H9ClO2
H -2.153 0.209 -1.496
C -2.352 -0.629 0.465
C -0.920 1.228 0.014
C -1.228 -0.820 1.153
H 3.873 -0.224 -1.091
H -1.160 2.049 0.687
H -3.230 -1.253 0.538
H 0.363 0.571 1.674
O 2.234 1.175 0.303
Cl -0.920 -2.084 2.274
O 0.809 -0.539 -0.000
C 2.921 -0.734 -0.998
H -0.312 1.628 -0.792
H 3.056 -1.710 -0.538
C -2.220 0.548 -0.460
C 1.989 0.092 -0.163
C -0.156 0.166 0.809
H 2.481 -0.891 -1.980
H -3.075 1.220 -0.399

Harmonic vibrations (cm^-1): 41, 58, 72, 110, 156, 202, 230, 317, 358, 429, 494, 581, 610, 635, 716, 800, 848, 874, 910, 949, 971, 998, 1038, 1060, 1073, 1074, 1112, 1191, 1238, 1268, 1280, 1309, 1337, 1366, 1389, 1415, 1480, 1481, 1487, 1503, 1674, 1798, 3045, 3067, 3076, 3093, 3116, 3138, 3142, 3183, 3219
Zero-point energy: 4.092 eV
Entropy at 298.15 K (vibrations below 60 cm^-1 counted as 60): 425.1 J/(mol K)
Rotational constants (GHz): 1.611, 0.814, 0.621

**CC(C)(C)C1=CCC[C@H]1C(=O)O, C10H16O2**

28
CC(C)(C)C1=CCC[C@H]1C(=O)O C10H16O2
H 0.949 2.191 0.832
H 1.557 -2.062 1.220
C -0.378 -0.961 -2.484
H -0.775 0.780 2.048
H 2.773 -1.057 0.420
H -0.835 1.711 -0.506
C -0.939 0.654 -0.743
C 1.662 1.380 0.980
C 0.966 0.013 0.979
C 0.544 -1.070 -1.302
H 0.145 -1.022 -3.438
H 2.160 1.544 1.936
H 1.321 -1.817 -1.237
H 0.471 0.088 3.080
H -2.048 0.476 -2.647
H -0.587 -0.976 2.139
H 2.409 1.431 0.188
O -2.535 -1.003 0.005
H 2.514 -0.911 2.158
C 2.014 -1.073 1.203
H -1.119 -1.762 -2.462
O -3.005 1.164 0.315
C -0.048 -0.029 2.127
C -1.028 0.413 -2.268
C 0.264 -0.182 -0.342
H -0.435 1.180 -2.765
H -3.806 0.749 0.662
C -2.210 0.151 -0.098

Harmonic vibrations (cm^-1): 36, 47, 99, 136, 176, 217, 248, 265, 294, 301, 312, 320, 344, 374, 387, 476, 559, 572, 616, 659, 706, 786, 819, 831, 850, 899, 930, 942, 947, 956, 962, 987, 1046, 1050, 1054, 1065, 1107, 1150, 1182, 1228, 1241, 1245, 1274, 1291, 1304, 1322, 1339, 1365, 1397, 1401, 1409, 1427, 1487, 1488, 1492, 1498, 1503, 1510, 1513, 1528, 1688, 1811, 3026, 3028, 3033, 3042, 3062, 3086, 3097, 3100, 3104, 3109, 3111, 3114, 3116, 3118, 3207, 3761
Zero-point energy: 6.669 eV
Entropy at 298.15 K (vibrations below 60 cm^-1 counted as 60): 455.8 J/(mol K)
Rotational constants (GHz): 1.239, 0.820, 0.639